**Isomers, calculated (isolated molecules, 298.15 K)**

C4H6FNO2 (±0.8 kJ/mol)

| isomer | ΔH relative to the lowest isomer listed (kJ/mol) |
| --- | --- |
| CC(=O)O[C@H]1N[C@@H]1F | 0 |
| CC(=O)O[C@H]1N[C@H]1F | 7 |

C11H15NO2 (±3 kJ/mol)

| isomer | ΔH relative to the lowest isomer listed (kJ/mol) |
| --- | --- |
| CCN(C=O)Cc1ccc(OC)cc1 | 0 |
| C/N=C(/CCO)COc1ccccc1 | 78 |
| COc1ccc([C@H](O)/C=C\CN)cc1 | 93 |
| CON1CCO[C@H](c2ccccc2)C1 | 190 |